**Reaction thermochemistry, computed (gas phase, 298.15 K, ±0.03 eV)**

| reaction | heat of reaction (eV) |
| --- | --- |
| CC=NCB(O)O + chlorine (ClCl) ⇌ OB(O)CN=CCCl + hydrogen chloride (Cl) | -1.126 |
| CC=NCB(O)O + hydrogen ([H][H]) ⇌ CCNCB(O)O | -0.766 |
| CC=NCB(O)O + chlorine (ClCl) ⇌ CC=NC(Cl)B(O)O + hydrogen chloride (Cl) | -1.300 |
| CC=NCB(O)O + methane (C) ⇌ C=NCB(O)O + ethane (CC) | 0.371 |
| CNc1cn[nH]c1 + chlorine (ClCl) ⇌ ClCNc1cn[nH]c1 + hydrogen chloride (Cl) | -1.410 |
| CNc1cn[nH]c1 + chlorine (ClCl) ⇌ CNc1c[nH]nc1Cl + hydrogen chloride (Cl) | -1.254 |
| CNc1cn[nH]c1 + nitric acid (O[N+](=O)[O-]) ⇌ CNc1cn[nH]c1[N+](=O)[O-] + water (O) | -1.395 |
| CNc1cn[nH]c1 + chlorine (ClCl) ⇌ CNc1cn[nH]c1Cl + hydrogen chloride (Cl) | -1.150 |
| CNc1cn[nH]c1 + nitric acid (O[N+](=O)[O-]) ⇌ CNc1c[nH]nc1[N+](=O)[O-] + water (O) | -1.321 |
| C=CCCC(C)N(C)C + hydrogen bromide (Br) ⇌ CC(Br)CCC(C)N(C)C | -0.871 |
| C=CCCC(C)N(C)C + chlorine (ClCl) ⇌ C=CCCC(C)N(C)CCl + hydrogen chloride (Cl) | -1.489 |
| C=CCCC(C)N(C)C + hydrogen bromide (Br) ⇌ CC(CCCCBr)N(C)C | -0.729 |
| C=CCCC(C)N(C)C + methane (C) ⇌ 1-butene (C=CCC) + CC(C)N(C)C | 0.146 |
| C=CCCC(C)N(C)C + bromine (BrBr) ⇌ CC(CCC(Br)CBr)N(C)C | -1.253 |
| C=CCCC(C)N(C)C + hydrogen chloride (Cl) ⇌ CC(CCCCCl)N(C)C | -0.633 |
| C=CCCC(C)N(C)C + hydrogen ([H][H]) ⇌ CCCCC(C)N(C)C | -1.279 |
| C=CCCC(C)N(C)C + chlorine (ClCl) ⇌ C=CC(Cl)CC(C)N(C)C + hydrogen chloride (Cl) | -1.327 |
| COC1C=N1 + chlorine (ClCl) ⇌ COC1(Cl)C=N1 + hydrogen chloride (Cl) | -1.318 |
| COC1C=N1 + hydrogen ([H][H]) ⇌ COC1CN1 | -1.448 |
| COC1C=N1 + chlorine (ClCl) ⇌ ClCOC1C=N1 + hydrogen chloride (Cl) | -1.354 |
| NC(=O)CC(=O)NCS + chlorine (ClCl) ⇌ NC(=O)C(Cl)C(=O)NCS + hydrogen chloride (Cl) | -0.971 |
| NC(=O)CC(=O)NCS + methane (C) ⇌ CCC(=O)NCS + formamide (NC=O) | 0.444 |
| NC(=O)CC(=O)NCS + water (O) ⇌ NC(=O)CC(=O)O + NCS | 0.309 |
| NC(=O)CC(=O)NCS + chlorine (ClCl) ⇌ NC(=O)CC(=O)NC(S)Cl + hydrogen chloride (Cl) | -1.125 |
| NC(=O)CC(=O)NCS + water (O) ⇌ ammonia (N) + O=C(O)CC(=O)NCS | 0.112 |
| NC(=O)CC(=O)NCS + methane (C) ⇌ CC(=O)NCS + acetamide (CC(N)=O) | 0.189 |
| CSCCC(C)C(=O)O + methane (C) ⇌ propionic acid (CCC(=O)O) + CCCSC | 0.186 |
| CSCCC(C)C(=O)O ⇌ CCCCSC + carbon dioxide (O=C=O) | -0.203 |
| CSCCC(C)C(=O)O + methylamine (CN) ⇌ CNC(=O)C(C)CCSC + water (O) | -0.340 |
| CSCCC(C)C(=O)O + hydrogen peroxide (OO) ⇌ CC(CCS(C)=O)C(=O)O + water (O) | -2.322 |
| CSCCC(C)C(=O)O + chlorine (ClCl) ⇌ CC(CCSCCl)C(=O)O + hydrogen chloride (Cl) | -1.194 |
| CSCCC(C)C(=O)O + chlorine (ClCl) ⇌ CSCC(Cl)C(C)C(=O)O + hydrogen chloride (Cl) | -1.270 |
| CSCCC(C)C(=O)O + methane (C) ⇌ CSCCC(C)C + formic acid (O=CO) | 0.445 |
| CSCCC(C)C(=O)O + methanol (CO) ⇌ COC(=O)C(C)CCSC + water (O) | -0.236 |